# Computed bond strengths (gas phase, 298.15 K, from a machine-learned potential, ±1.9 kJ/mol)

## C=CCCCC(F)(F)F

bond	radicals formed	bond dissociation enthalpy (kJ/mol)
C-C	allyl radical ([CH2]C=C) + [CH2]CC(F)(F)F	317.2
C-H	C=C[CH]CCC(F)(F)F + hydrogen atom ([H])	362.9
C-C	[CH2]CC=C + [CH2]C(F)(F)F	391.2
C-H	C=CC[CH]CC(F)(F)F + hydrogen atom ([H])	418.0
C-C	vinyl radical ([CH]=C) + [CH2]CCC(F)(F)F	421.4
C-H	C=CCC[CH]C(F)(F)F + hydrogen atom ([H])	426.7
C-C	[CH2]CCC=C + F[C](F)F	427.0
C-H	C=[C]CCCC(F)(F)F + hydrogen atom ([H])	451.7
C-H	[CH]=CCCCC(F)(F)F + hydrogen atom ([H])	465.2
C-F	C=CCCC[C](F)F + fluorine atom ([F])	535.2

## C=CCCCC=C

bond	radicals formed	bond dissociation enthalpy (kJ/mol)
C-C	allyl radical ([CH2]C=C) + [CH2]CC=C	314.3
C-H	C=C[CH]CCC=C + hydrogen atom ([H])	359.5
C-H	C=CC[CH]CC=C + hydrogen atom ([H])	416.4
C-C	vinyl radical ([CH]=C) + [CH2]CCC=C	421.1
C-H	C=[C]CCCC=C + hydrogen atom ([H])	449.9
C-H	[CH]=CCCCC=C + hydrogen atom ([H])	465.5

## C=CCCCCC

bond	radicals formed	bond dissociation enthalpy (kJ/mol)
C-C	allyl radical ([CH2]C=C) + [CH2]CCC	311.4
C-H	C=C[CH]CCCC + hydrogen atom ([H])	357.6
C-C	[CH2]CCC=C + ethyl radical ([CH2]C)	370.5
C-C	[CH2]CC=C + [CH2]CC	372.8
C-C	[CH2]CCCC=C + methyl radical ([CH3])	374.1
C-H	C=CCCC[CH]C + hydrogen atom ([H])	413.0
C-H	C=CCC[CH]CC + hydrogen atom ([H])	413.6
C-H	C=CC[CH]CCC + hydrogen atom ([H])	415.1
C-C	vinyl radical ([CH]=C) + [CH2]CCCC	419.2
C-H	[CH2]CCCCC=C + hydrogen atom ([H])	424.3
C-H	C=[C]CCCCC + hydrogen atom ([H])	450.0
C-H	[CH]=CCCCCC + hydrogen atom ([H])	464.9

## C=CCCCCC#N

bond	radicals formed	bond dissociation enthalpy (kJ/mol)
C-C	allyl radical ([CH2]C=C) + [CH2]CCC#N	314.7
C-C	[CH2]CCC=C + [CH2]C#N	350.7
C-H	C=C[CH]CCCC#N + hydrogen atom ([H])	357.6
C-C	[CH2]CC=C + [CH2]CC#N	381.5
C-H	C=CCCC[CH]C#N + hydrogen atom ([H])	390.5
C-H	C=CC[CH]CCC#N + hydrogen atom ([H])	418.1
C-H	C=CCC[CH]CC#N + hydrogen atom ([H])	419.1
C-C	vinyl radical ([CH]=C) + [CH2]CCCC#N	419.9
C-H	C=[C]CCCCC#N + hydrogen atom ([H])	450.9
C-H	[CH]=CCCCCC#N + hydrogen atom ([H])	464.4
C-C	[CH2]CCCC=C + [C]#N	509.1